Conformers (computed, gas phase, atoms numbered as in the SMILES, hydrogens last, ±0.1 kcal/mol)

**CC(=O)CSSCc1ccc(F)cc1**

conformer: shape | relative energy (kcal/mol)
1: C1-C2-C4-S5 54°; C2-C4-S5-S6 48°; C4-S5-S6-C7 87°; S5-S6-C7-C8 -55°; S6-C7-C8-C9 106° | 0.00
2: C1-C2-C4-S5 68°; C2-C4-S5-S6 51°; C4-S5-S6-C7 87°; S5-S6-C7-C8 -56°; S6-C7-C8-C9 -70° | 0.25
3: C1-C2-C4-S5 173°; C2-C4-S5-S6 -160°; C4-S5-S6-C7 91°; S5-S6-C7-C8 -59°; S6-C7-C8-C9 -79° | 1.03
4: C1-C2-C4-S5 78°; C2-C4-S5-S6 70°; C4-S5-S6-C7 -90°; S5-S6-C7-C8 166°; S6-C7-C8-C9 94° | 1.04
5: C1-C2-C4-S5 177°; C2-C4-S5-S6 78°; C4-S5-S6-C7 -94°; S5-S6-C7-C8 -58°; S6-C7-C8-C9 -76° | 1.40

**CC(=O)CSSCc1ccc(N)cc1**

1: C1-C2-C4-S5 -48°; C2-C4-S5-S6 -51°; C4-S5-S6-C7 -86°; S5-S6-C7-C8 55°; S6-C7-C8-C9 71° | 0.00
2: C1-C2-C4-S5 50°; C2-C4-S5-S6 50°; C4-S5-S6-C7 87°; S5-S6-C7-C8 -55°; S6-C7-C8-C9 106° | 0.13
3: C1-C2-C4-S5 -173°; C2-C4-S5-S6 157°; C4-S5-S6-C7 -89°; S5-S6-C7-C8 57°; S6-C7-C8-C9 79° | 0.30
4: C1-C2-C4-S5 77°; C2-C4-S5-S6 84°; C4-S5-S6-C7 -83°; S5-S6-C7-C8 -44°; S6-C7-C8-C9 117° | 0.91
5: C1-C2-C4-S5 84°; C2-C4-S5-S6 -85°; C4-S5-S6-C7 -86°; S5-S6-C7-C8 62°; S6-C7-C8-C9 73° | 0.96

**CC(=O)CSSCc1ccccc1**

1: C1-C2-C4-S5 50°; C2-C4-S5-S6 51°; C4-S5-S6-C7 87°; S5-S6-C7-C8 -57°; S6-C7-C8-C9 107° | 0.00
2: C1-C2-C4-S5 -78°; C2-C4-S5-S6 -84°; C4-S5-S6-C7 83°; S5-S6-C7-C8 44°; S6-C7-C8-C9 -119° | 0.53
3: C1-C2-C4-S5 82°; C2-C4-S5-S6 -87°; C4-S5-S6-C7 -87°; S5-S6-C7-C8 62°; S6-C7-C8-C9 74° | 0.90
4: C1-C2-C4-S5 74°; C2-C4-S5-S6 -88°; C4-S5-S6-C7 -87°; S5-S6-C7-C8 61°; S6-C7-C8-C9 -102° | 0.93
5: C1-C2-C4-S5 172°; C2-C4-S5-S6 -159°; C4-S5-S6-C7 90°; S5-S6-C7-C8 -60°; S6-C7-C8-C9 -79° | 1.00

**CC(=O)NCSSCC1CC1**

1: C1-C2-N4-C5 -165°; C2-N4-C5-S6 96°; N4-C5-S6-S7 -44°; C5-S6-S7-C8 -76°; S6-S7-C8-C9 -56° | 0.00
2: C1-C2-N4-C5 174°; C2-N4-C5-S6 -97°; N4-C5-S6-S7 -173°; C5-S6-S7-C8 -91°; S6-S7-C8-C9 66° | 1.36
3: C1-C2-N4-C5 -171°; C2-N4-C5-S6 83°; N4-C5-S6-S7 58°; C5-S6-S7-C8 -96°; S6-S7-C8-C9 -64° | 1.54
4: C1-C2-N4-C5 170°; C2-N4-C5-S6 -85°; N4-C5-S6-S7 -55°; C5-S6-S7-C8 96°; S6-S7-C8-C9 -174° | 1.83
5: C1-C2-N4-C5 169°; C2-N4-C5-S6 -84°; N4-C5-S6-S7 -55°; C5-S6-S7-C8 97°; S6-S7-C8-C9 -179° | 1.86

**CC(=O)NCSSCC=O**

1: C1-C2-N4-C5 -169°; C2-N4-C5-S6 99°; N4-C5-S6-S7 -49°; C5-S6-S7-C8 -74°; S6-S7-C8-C9 -57° | 0.00
2: C1-C2-N4-C5 175°; C2-N4-C5-S6 -85°; N4-C5-S6-S7 -75°; C5-S6-S7-C8 101°; S6-S7-C8-C9 -91°; hydrogen bond N4-H···O10 2.03 Å | 0.23
3: C1-C2-N4-C5 -170°; C2-N4-C5-S6 105°; N4-C5-S6-S7 -55°; C5-S6-S7-C8 -89°; S6-S7-C8-C9 66° | 0.27
4: C1-C2-N4-C5 -175°; C2-N4-C5-S6 120°; N4-C5-S6-S7 -69°; C5-S6-S7-C8 77°; S6-S7-C8-C9 40° | 0.39
5: C1-C2-N4-C5 173°; C2-N4-C5-S6 -79°; N4-C5-S6-S7 130°; C5-S6-S7-C8 -86°; S6-S7-C8-C9 -76° | 1.87

**CC(=O)NCSSCCF**

1: C1-C2-N4-C5 -175°; C2-N4-C5-S6 86°; N4-C5-S6-S7 70°; C5-S6-S7-C8 -105°; S6-S7-C8-C9 60° | 0.00
2: C1-C2-N4-C5 -170°; C2-N4-C5-S6 84°; N4-C5-S6-S7 66°; C5-S6-S7-C8 -91°; S6-S7-C8-C9 130° | 1.23
3: C1-C2-N4-C5 175°; C2-N4-C5-S6 -83°; N4-C5-S6-S7 168°; C5-S6-S7-C8 -92°; S6-S7-C8-C9 58° | 1.96
4: C1-C2-N4-C5 -172°; C2-N4-C5-S6 80°; N4-C5-S6-S7 -132°; C5-S6-S7-C8 83°; S6-S7-C8-C9 65° | 1.98
5: C1-C2-N4-C5 173°; C2-N4-C5-S6 -83°; N4-C5-S6-S7 -60°; C5-S6-S7-C8 96°; S6-S7-C8-C9 72° | 2.02